Computed conformers (isolated molecules, atoms numbered as in the SMILES, hydrogens last, machine-learned potential, ±0.1 kcal/mol):

N#CN1NC[C@@H](C(=O)N[C@@H]2NCC[C@@H]3SCC[C@@H]23)[C@H]1C(=O)O:

conformer	shape	ΔE (kcal/mol)
1	C5-C6-C7-O8 -143°; C6-C7-N9-C10 164°; C7-N9-C10-N11 -63°; C6-C19-C20-O21 78°; C19-C20-O22-H41 151°; N9 on C10 equatorial; S15 on C14 equatorial; C17 on C18 equatorial; hydrogen bond N9-H···O21 2.23 Å; hydrogen bond O22-H···N11 2.20 Å	0.00
2	C5-C6-C7-O8 163°; C6-C7-N9-C10 163°; C7-N9-C10-N11 -108°; C6-C19-C20-O21 35°; C19-C20-O22-H41 -177°; N9 on C10 equatorial; S15 on C14 equatorial; C17 on C18 equatorial	1.03
3	C5-C6-C7-O8 48°; C6-C7-N9-C10 -166°; C7-N9-C10-N11 59°; C6-C19-C20-O21 -56°; C19-C20-O22-H41 -4°; hydrogen bond N4-H···O8 2.22 Å	2.24
4	C5-C6-C7-O8 156°; C6-C7-N9-C10 180°; C7-N9-C10-N11 61°; C6-C19-C20-O21 39°; C19-C20-O22-H41 -177°; N9 on C10 equatorial; S15 on C14 equatorial; C17 on C18 equatorial; hydrogen bond N11-H···O8 2.28 Å	2.33
5	C5-C6-C7-O8 157°; C6-C7-N9-C10 170°; C7-N9-C10-N11 -150°; C6-C19-C20-O21 37°; C19-C20-O22-H41 -177°; N9 on C10 equatorial; S15 on C14 equatorial; C17 on C18 equatorial	4.28

N#CN1NC[C@@H](C(=O)N[C@@H]2NCC[C@H]3SCC[C@@H]23)[C@H]1C(=O)O:

conformer	shape	ΔE (kcal/mol)
1	C5-C6-C7-O8 65°; C6-C7-N9-C10 176°; C7-N9-C10-N11 -135°; C6-C19-C20-O21 -46°; C19-C20-O22-H41 177°; N9 on C10 equatorial; S15 on C14 axial; C17 on C18 equatorial	0.00
2	C5-C6-C7-O8 166°; C6-C7-N9-C10 167°; C7-N9-C10-N11 -119°; C6-C19-C20-O21 35°; C19-C20-O22-H41 -177°; N9 on C10 equatorial; S15 on C14 axial; C17 on C18 equatorial	4.55
3	C5-C6-C7-O8 -123°; C6-C7-N9-C10 159°; C7-N9-C10-N11 -54°; C6-C19-C20-O21 100°; C19-C20-O22-H41 146°; N9 on C10 equatorial; S15 on C14 axial; C17 on C18 equatorial; hydrogen bond N9-H···O21 2.26 Å; hydrogen bond N11-H···O8 2.26 Å; hydrogen bond O22-H···N11 2.01 Å	5.08
4	C5-C6-C7-O8 -17°; C6-C7-N9-C10 174°; C7-N9-C10-N11 -72°; C6-C19-C20-O21 42°; C19-C20-O22-H41 -175°; N9 on C10 equatorial; S15 on C14 axial; C17 on C18 equatorial	6.61
5	C5-C6-C7-O8 168°; C6-C7-N9-C10 172°; C7-N9-C10-N11 -150°; C6-C19-C20-O21 34°; C19-C20-O22-H41 -177°; N9 on C10 axial; S15 on C14 equatorial; C17 on C18 axial	9.45

Nc1ccc([C@@H]2CCC=C[C@H]2C=O)cc1:

conformer	shape	ΔE (kcal/mol)
1	H16-N1-C2-C3 -156°; C4-C5-C6-C7 -118°; C10-C11-C12-O13 -2°	0.00
2	H16-N1-C2-C3 27°; C4-C5-C6-C7 -120°; C10-C11-C12-O13 0°	0.04
3	H16-N1-C2-C3 -156°; C4-C5-C6-C7 96°; C10-C11-C12-O13 130°	0.07
4	H16-N1-C2-C3 27°; C4-C5-C6-C7 -81°; C10-C11-C12-O13 4°	1.08
5	H16-N1-C2-C3 157°; C4-C5-C6-C7 -82°; C10-C11-C12-O13 -97°	1.20

COC[C@@H](CO)Cc1ccc([N+](=O)[O-])cc1:

conformer	shape	ΔE (kcal/mol)
1	C1-O2-C3-C4 -180°; O2-C3-C4-C5 56°; C3-C4-C5-O6 -74°; C4-C5-O6-H25 49°; C3-C4-C7-C8 60°; hydrogen bond O6-H···O2 1.97 Å	0.00
2	C1-O2-C3-C4 -178°; O2-C3-C4-C5 -65°; C3-C4-C5-O6 -172°; C4-C5-O6-H25 -175°; C3-C4-C7-C8 60°	0.16
3	C1-O2-C3-C4 -178°; O2-C3-C4-C5 62°; C3-C4-C5-O6 68°; C4-C5-O6-H25 -166°; C3-C4-C7-C8 176°	0.34
4	C1-O2-C3-C4 -178°; O2-C3-C4-C5 57°; C3-C4-C5-O6 -73°; C4-C5-O6-H25 48°; C3-C4-C7-C8 170°; hydrogen bond O6-H···O2 1.97 Å	0.34
5	C1-O2-C3-C4 -177°; O2-C3-C4-C5 58°; C3-C4-C5-O6 -74°; C4-C5-O6-H25 48°; C3-C4-C7-C8 -60°; hydrogen bond O6-H···O2 1.97 Å	0.95